## Isomers, computed (gas phase, 298.15 K, from a machine-learned potential, ±0.011 eV)

### C6H8F3NO2

isomer                  relative enthalpy (eV)
O=C(CCCO)/N=C/C(F)(F)F  0.000
O=C(CCCO)/N=C\C(F)(F)F  0.135

### C8H14N4O5

isomer                                     relative enthalpy (eV)
CO[C@@]1([C@H](N)CO)C[C@H](Oc2nnon2)CO1    0.006
CO[C@@]1([C@@H](N)CO)C[C@@H](Oc2nnon2)CO1  0.000
CO[C@@]1([C@H](N)CO)C[C@@H](Oc2nnon2)CO1   0.001
CO[C@@]1([C@@H](N)CO)C[C@H](Oc2nnon2)CO1   0.003